## Reaction thermochemistry, computed (gas phase, 298.15 K, ±0.7 kcal/mol)

reaction	type	reaction enthalpy (kcal/mol)	ΔG (kcal/mol)
COC(O)(CO)CCC(C)=O = CC(=O)CCC(=O)CO + methanol, CO	reverse of the addition of methanol to the carbonyl group	8.0	-5.9
ethane, CC + O=CCCC(=O)CO = CC(=O)CCC(=O)CO + methane, C	reverse of the exchange of groups with methane	-10.5	-10.0
COC(C)(O)CCC(=O)F = CC(=O)CCC(=O)F + methanol, CO	reverse of the addition of methanol to the carbonyl group	8.9	-5.4
CCCC(C)=O + O=CF = CC(=O)CCC(=O)F + methane, C	reverse of the exchange of groups with methane	-11.8	-9.8
CC(=O)CCC(=O)N(C)CCl + hydrogen chloride, Cl = CC(=O)CCC(=O)N(C)C + chlorine, ClCl	reverse of the chlorination of a saturated carbon	31.2	30.2
CN=C(C)CCC(=O)N(C)C + water, O = CC(=O)CCC(=O)N(C)C + methylamine, CN	reverse of the imine formation with methylamine	-1.2	-1.8
COC(C)(O)CCC(=O)OC(C)=O = CC(=O)CCC(=O)OC(C)=O + methanol, CO	reverse of the addition of methanol to the carbonyl group	7.8	-6.0
CC(=O)OC(=O)CCC(C)=NO + water, O = CC(=O)CCC(=O)OC(C)=O + hydroxylamine, NO	reverse of the oxime formation	7.5	6.2
CC(=O)CCC=O + Cc1ccncc1 = CC(=O)CCC(=O)c1ccncc1 + methane, C	reverse of the exchange of groups with methane	-8.4	-5.0
O=C(CCl)CCC(=O)c1ccncc1 + hydrogen chloride, Cl = CC(=O)CCC(=O)c1ccncc1 + chlorine, ClCl	reverse of the chlorination of a saturated carbon	25.3	24.4
CC(=O)NC(=O)CCC(=O)CO = CC(=O)NC(=O)CCC(=O)C=O + hydrogen, [H][H]	reverse of the hydrogenation of the C=O bond	24.2	15.2
CC(=O)NC(=O)CCC(O)(O)C=O = CC(=O)NC(=O)CCC(=O)C=O + water, O	reverse of the hydration of the carbonyl group	9.0	-3.4
acetamide, CC(N)=O + O=C(O)CCC(=O)OC(F)(F)F = CC(=O)NC(=O)CCC(=O)OC(F)(F)F + water, O	reverse of the hydrolysis of the C(=O)-N bond	2.0	5.3
O=C(CCl)NC(=O)CCC(=O)OC(F)(F)F + hydrogen chloride, Cl = CC(=O)NC(=O)CCC(=O)OC(F)(F)F + chlorine, ClCl	reverse of the chlorination of a saturated carbon	21.7	20.6
CC(=O)NC(=O)CC(Cl)C(=O)c1ccc(Cl)cc1 + hydrogen chloride, Cl = CC(=O)NC(=O)CCC(=O)c1ccc(Cl)cc1 + chlorine, ClCl	reverse of the chlorination of a saturated carbon	26.5	25.8
CC(=O)NC(=O)CCC(=O)c1ccc(Cl)c(Cl)c1 + hydrogen chloride, Cl = CC(=O)NC(=O)CCC(=O)c1ccc(Cl)cc1 + chlorine, ClCl	reverse of the chlorination of the aromatic ring	26.4	26.1